One bond to hydrogen stretched or pressed: computed positions (Å) and forces (eV/Å, ±0.009); atoms in the order of the SMILES, hydrogens last

| molecule | bond | relaxed length (Å) | length (Å) | force on H, away from its neighbour (eV/Å) | energy above the relaxed shape (eV) |
| --- | --- | --- | --- | --- | --- |
| CC(=O)C[SiH2]C[Si](C)(C)C | C4–H14 | 1.089 | 1.307 | -4.014 | 0.534 |
| C#CCNC(=O)[C@@H](N)c1ccc(C)cc1 | C3–H17 | 1.090 | 0.959 | 6.386 | 0.366 |
| CP(C)/C=N/CCN | C6–H16 | 1.091 | 1.200 | -2.588 | 0.157 |
| CC(C)[C@@H](c1ccccc1)[C@@H]1CO1 | C6–H22 | 1.082 | 1.407 | -4.719 | 1.032 |
| CB(C)CC1CC1 | C6–H17 | 1.080 | 0.951 | 6.663 | 0.381 |
| CN(C)/N=C\C=C\C=O | C8–H19 | 1.104 | 1.436 | -3.867 | 0.888 |

## CC(=O)C[SiH2]C[Si](C)(C)C

atom x y z Fx Fy Fz
C1 -0.426 -1.846 -3.586 -0.071 0.005 -0.010
C2 0.007 -0.776 -2.617 0.105 0.255 0.059
O3 1.174 -0.624 -2.314 0.042 -0.060 -0.017
C4 -1.075 0.064 -2.008 1.211 3.173 0.617
Si5 -1.626 -0.657 -0.347 0.072 0.167 0.039
C6 -0.175 -0.915 0.779 -0.015 0.002 -0.019
Si7 0.587 0.594 1.596 -0.005 0.010 -0.024
C8 2.202 0.085 2.382 0.015 -0.009 0.012
C9 -0.582 1.226 2.910 0.006 0.012 -0.011
C10 0.909 1.943 0.343 0.010 0.021 0.016
H11 0.417 -2.479 -3.842 0.010 -0.005 0.009
H12 -1.233 -2.442 -3.157 0.007 -0.004 -0.004
H13 -0.819 -1.374 -4.487 0.004 -0.006 0.011
H14 -0.610 1.265 -1.788 -1.440 -3.679 -0.709
H15 -1.949 0.123 -2.659 0.046 0.161 -0.008
H16 -2.319 -1.936 -0.627 0.001 -0.009 -0.025
H17 -2.621 0.273 0.231 0.001 -0.015 0.001
H18 -0.474 -1.607 1.573 -0.003 -0.010 0.012
H19 0.604 -1.419 0.197 0.001 0.000 0.000
H20 2.669 0.922 2.903 -0.003 0.003 -0.002
H21 2.906 -0.274 1.629 -0.006 0.002 -0.002
H22 2.051 -0.716 3.107 0.001 0.001 -0.003
H23 -0.761 0.471 3.676 -0.003 -0.013 0.013
H24 -1.546 1.503 2.482 -0.008 0.001 -0.003
H25 -0.172 2.108 3.403 0.001 -0.001 0.003
H26 1.503 2.742 0.791 0.007 0.001 0.010
H27 -0.020 2.392 -0.015 0.018 -0.003 0.029
H28 1.453 1.553 -0.518 -0.002 0.000 0.007

## C#CCNC(=O)[C@@H](N)c1ccc(C)cc1

atom x y z Fx Fy Fz
C1 -5.492 -0.545 1.209 0.045 -0.021 0.002
C2 -4.370 -0.984 1.199 -0.081 0.096 0.020
C3 -3.000 -1.491 1.184 -0.006 6.008 0.751
N4 -2.250 -0.906 0.093 0.039 0.116 -0.098
C5 -1.153 -1.518 -0.395 -0.005 -0.027 0.030
O6 -0.748 -2.601 -0.004 -0.026 0.028 -0.003
C7 -0.404 -0.730 -1.473 -0.015 0.008 -0.018
N8 -1.290 0.236 -2.119 -0.018 -0.028 0.005
C9 0.766 -0.036 -0.813 0.019 0.001 0.009
C10 0.688 1.286 -0.385 0.008 -0.011 0.003
C11 1.771 1.883 0.255 -0.031 0.023 -0.001
C12 2.947 1.179 0.491 0.027 0.012 0.007
C13 4.111 1.815 1.196 -0.016 0.006 -0.006
C14 3.015 -0.148 0.062 -0.012 -0.005 0.009
C15 1.943 -0.749 -0.579 0.002 0.002 -0.010
H16 -6.483 -0.167 1.223 -0.012 0.002 -0.003
H17 -2.993 -2.443 1.071 0.021 -6.342 -0.752
H18 -2.522 -1.281 2.142 0.004 0.121 0.044
H19 -2.491 -0.003 -0.280 0.017 0.013 0.009
H20 -0.010 -1.488 -2.155 -0.001 0.002 0.011
H21 -0.746 0.866 -2.694 0.014 0.012 -0.014
H22 -1.939 -0.243 -2.730 0.009 0.010 0.009
H23 -0.221 1.850 -0.546 0.005 0.000 0.000
H24 1.694 2.914 0.579 0.006 -0.015 -0.004
H25 4.271 1.356 2.172 0.003 0.000 0.001
H26 5.030 1.695 0.623 0.005 -0.004 -0.003
H27 3.943 2.879 1.349 -0.001 -0.008 0.000
H28 3.920 -0.717 0.235 0.004 -0.004 -0.005
H29 2.008 -1.782 -0.894 -0.005 0.003 0.004

## CP(C)/C=N/CCN

atom x y z Fx Fy Fz
C1 1.230 -2.280 -1.412 -0.006 -0.018 -0.018
P2 1.523 -0.492 -1.728 -0.009 0.003 0.023
C3 -0.031 -0.022 -2.567 -0.026 0.007 0.000
C4 1.172 0.122 -0.051 0.046 -0.021 0.026
N5 0.357 1.070 0.180 -0.020 0.115 0.074
C6 0.224 1.513 1.560 0.607 2.205 -0.019
C7 -1.222 1.381 1.999 0.001 0.145 0.001
N8 -1.611 -0.026 1.986 0.030 -0.035 -0.029
H9 1.994 -2.661 -0.736 0.003 0.002 0.001
H10 0.246 -2.469 -0.983 -0.005 0.006 0.001
H11 1.317 -2.824 -2.353 0.004 0.005 0.010
H12 -0.026 -0.427 -3.578 0.003 -0.004 -0.009
H13 -0.089 1.063 -2.623 0.006 0.000 -0.004
H14 -0.907 -0.387 -2.030 0.008 -0.002 0.002
H15 1.765 -0.330 0.758 -0.002 0.015 -0.013
H16 0.544 2.669 1.604 -0.692 -2.492 -0.081
H17 0.868 0.936 2.233 0.047 0.073 0.016
H18 -1.840 2.014 1.354 0.000 -0.007 0.001
H19 -1.312 1.752 3.019 0.000 -0.007 0.001
H20 -2.551 -0.136 2.340 0.003 0.006 0.003
H21 -1.619 -0.361 1.030 0.000 0.005 0.011

## CC(C)[C@@H](c1ccccc1)[C@@H]1CO1

atom x y z Fx Fy Fz
C1 2.152 0.104 -2.132 -0.006 -0.004 -0.002
C2 0.732 0.061 -1.579 -0.008 0.005 -0.013
C3 -0.098 1.198 -2.164 0.004 -0.027 0.007
C4 0.724 0.116 -0.042 0.018 -0.026 -0.023
C5 -0.671 0.052 0.535 0.199 -0.298 -0.268
C6 -1.496 -1.050 0.295 1.272 -2.958 -2.263
C7 -2.771 -1.117 0.842 0.059 -0.349 -0.210
C8 -3.246 -0.081 1.640 0.066 0.091 0.007
C9 -2.435 1.021 1.885 -0.031 0.011 0.028
C10 -1.158 1.082 1.337 -0.075 -0.024 0.018
C11 1.555 -0.988 0.567 0.003 -0.038 0.012
C12 2.134 -0.848 1.898 0.013 0.001 0.023
O13 2.954 -0.743 0.729 0.004 0.020 -0.007
H14 2.764 -0.716 -1.762 0.000 -0.002 -0.004
H15 2.643 1.035 -1.845 0.015 0.013 0.010
H16 2.133 0.056 -3.220 -0.001 0.002 0.003
H17 0.274 -0.888 -1.877 0.013 0.029 0.006
H18 -1.131 1.165 -1.822 -0.002 -0.001 -0.001
H19 0.324 2.162 -1.872 0.006 0.015 0.004
H20 -0.096 1.151 -3.253 -0.001 0.005 -0.011
H21 1.184 1.061 0.266 -0.003 0.022 0.007
H22 -1.038 -2.105 -0.515 -1.544 3.532 2.723
H23 -3.394 -1.978 0.646 -0.014 0.011 0.009
H24 -4.239 -0.132 2.063 0.012 -0.021 -0.016
H25 -2.796 1.832 2.502 0.004 -0.006 -0.007
H26 -0.531 1.944 1.530 0.006 -0.024 -0.017
H27 1.329 -1.993 0.222 -0.003 0.013 -0.002
H28 2.315 -1.725 2.506 -0.006 0.013 -0.010
H29 1.986 0.082 2.435 0.000 -0.006 -0.003

## CB(C)CC1CC1

atom x y z Fx Fy Fz
C1 -0.621 -1.913 0.254 0.009 -0.001 -0.014
B2 -1.102 -0.442 0.504 -0.010 0.000 0.012
C3 -2.600 -0.153 0.870 -0.002 0.009 0.000
C4 -0.095 0.762 0.386 0.004 -0.004 -0.057
C5 1.334 0.455 0.018 0.095 -0.017 0.077
C6 1.710 0.320 -1.429 4.666 -1.070 4.324
C7 2.192 1.504 -0.629 0.006 -0.042 0.043
H8 -0.173 -1.988 -0.742 -0.006 -0.006 0.013
H9 -1.396 -2.671 0.349 -0.001 0.000 -0.004
H10 0.192 -2.162 0.943 0.000 0.001 0.003
H11 -2.883 -0.717 1.763 0.004 -0.004 -0.001
H12 -3.249 -0.536 0.076 -0.005 -0.009 -0.006
H13 -2.842 0.897 1.033 0.001 0.004 0.005
H14 -0.518 1.464 -0.348 -0.008 0.001 0.011
H15 -0.138 1.322 1.329 -0.001 0.009 0.009
H16 1.850 -0.215 0.694 -0.006 0.027 -0.008
H17 1.026 0.474 -2.071 -4.801 1.103 -4.486
H18 2.435 -0.429 -1.708 0.057 -0.004 0.075
H19 1.732 2.461 -0.827 -0.005 0.000 -0.012
H20 3.239 1.547 -0.375 0.005 0.000 0.015

## CN(C)/N=C\C=C\C=O

atom x y z Fx Fy Fz
C1 -1.535 -2.330 0.858 -0.020 -0.008 0.000
N2 -0.762 -1.134 0.551 -0.009 0.010 -0.022
C3 -0.841 -0.196 1.671 0.024 0.005 -0.001
N4 -1.341 -0.553 -0.607 0.013 -0.035 0.044
C5 -0.605 0.308 -1.212 0.028 0.064 -0.063
C6 0.768 0.663 -0.889 -0.051 -0.001 0.002
C7 1.403 1.695 -1.467 0.107 -0.340 0.307
C8 2.803 1.988 -1.140 1.965 -1.119 1.652
O9 3.427 2.911 -1.613 -0.417 -0.977 0.599
H10 -2.580 -2.092 1.083 0.011 -0.004 -0.002
H11 -1.082 -2.822 1.716 -0.002 -0.001 -0.004
H12 -1.502 -3.004 0.007 0.002 0.003 0.010
H13 -0.439 -0.686 2.555 -0.004 0.002 -0.009
H14 -0.250 0.693 1.467 0.002 0.001 0.006
H15 -1.877 0.104 1.867 -0.018 0.002 0.005
H16 -1.059 0.779 -2.077 -0.007 -0.012 0.009
H17 1.285 0.034 -0.175 0.042 0.015 -0.006
H18 0.916 2.345 -2.184 0.070 0.039 0.003
H19 3.409 1.091 -0.196 -1.735 2.355 -2.532